Vibrations (computed, isolated molecules, harmonic)

O=C(/C=C/[C@H](O)[C@@H]1CO1)[C@H]1CO1, C8H10O4:

Vibrational wavenumbers, cm⁻¹: 26, 55, 78, 92, 109, 139, 212, 242, 260, 292, 333, 382, 395, 489, 515, 588, 656, 708, 832, 861, 866, 881, 895, 926, 948, 961, 996, 1024, 1097, 1098, 1144, 1154, 1161, 1164, 1172, 1186, 1201, 1245, 1260, 1280, 1298, 1322, 1352, 1401, 1425, 1451, 1527, 1533, 1692, 1748, 2989, 3114, 3117, 3148, 3164, 3175, 3214, 3215, 3220, 3822
Zero-point energy: 108.4 kcal/mol
Entropy at 298.15 K (vibrations below 60 cm^-1 counted as 60): 459.8 J/(mol K)
Rotational constants (GHz): 2.242, 0.393, 0.351

O=C(/C=C/[C@H](O)[C@@H]1CO1)[C@@H]1CO1, C8H10O4:

Vibrational wavenumbers, cm⁻¹: 24, 59, 82, 91, 135, 139, 220, 252, 280, 292, 302, 417, 473, 490, 574, 622, 657, 740, 781, 847, 871, 884, 915, 918, 928, 974, 1004, 1027, 1041, 1097, 1103, 1160, 1160, 1168, 1171, 1176, 1201, 1259, 1265, 1288, 1318, 1322, 1344, 1402, 1424, 1444, 1527, 1529, 1690, 1749, 3040, 3114, 3128, 3144, 3154, 3175, 3212, 3214, 3229, 3758
Zero-point energy: 108.6 kcal/mol
Entropy at 298.15 K (vibrations below 60 cm^-1 counted as 60): 454.8 J/(mol K)
Rotational constants (GHz): 1.911, 0.429, 0.400